# Tautomers, calculated (gas phase, 298.15 K, ±0.4 to 0.9 kcal/mol)

tautomer A: tautomer B, ΔH (A to B) (kcal/mol), ΔG (A to B) (kcal/mol), B at equilibrium (%)
CNc1c(C)cc(C=O)c(P(C)C)c1S(=O)(=O)C1CCNC1: CN=C1C(C)=CC(=CO)C(P(C)C)=C1S(=O)(=O)C1CCNC1, 29.3, 28.8, <1
CNc1c(C)cc(C=O)c(P(C)C)c1S(=O)(=O)C1CCNC1: CN=C1C(C)=CC(C=O)C(P(C)C)=C1S(=O)(=O)C1CCNC1, 24.5, 23.8, <1
NC(=O)c1cc(N)no1: N=C(O)c1cc(N)no1, 12.3, 12.7, <1
NC(=O)c1cc(N)no1: N=c1cc(C(N)=O)o[nH]1, 20.8, 20.9, <1
NC(=O)c1cc(N)no1: N=C(O)c1cc(=N)[nH]o1, 32.6, 33.2, <1
CC(C)CNC(=O)NC[N+](=O)[O-]: CC(C)CNC(O)=NC=[N+]([O-])O, 18.6, 19.1, <1
CC(C)CNC(=O)NC[N+](=O)[O-]: CC(C)CNC(=O)NC=[N+]([O-])O, 10.9, 10.2, <1
CC(C)CNC(=O)NC[N+](=O)[O-]: CC(C)CN=C(O)NC[N+](=O)[O-], 16.3, 16.5, <1
CC(C)CNC(=O)NC[N+](=O)[O-]: CC(C)CNC(O)=NC[N+](=O)[O-], 13.8, 14.5, <1
CSCC=CC(N)=O: CSCC=CC(=N)O, 10.6, 11.3, <1
CC(C)c1ccc(N)nc1: CC(C)c1ccc(=N)[nH]c1, 13.7, 13.6, <1
O=CCC(=O)OCC(F)(F)F: O=C(C=CO)OCC(F)(F)F, -3.9, -2.8, >99